**Bonds broken and formed, calculated (gas phase, 298.15 K, bond dissociation enthalpies in kJ/mol, machine-learned potential, ±2 kJ/mol)**

COC(=O)c1ccc(CN)s1 + Cl → NCc1ccc(C(=O)OCCl)s1 + [H][H]: ΔH 67.2 kJ/mol
  broken: C-H in COC(=O)c1ccc(CN)s1 415.2, Cl-H in Cl 431.1
  formed: C-Cl in NCc1ccc(C(=O)OCCl)s1 343.7, H-H in [H][H] 435.4